Proton affinities of CC(=N)P(C)C (calculated, gas phase, 298.15 K, machine-learned potential, ±1.8 kJ/mol)

ion formed: atom; proton affinity (kJ/mol)
- CC(=[NH2+])P(C)C: N; 961
- CC(=N)[PH+](C)C: P; 919